## Enthalpies of isomers, computed (gas phase, 298.15 K)

### C19H32N2OS (±0.014 eV)

| isomer | enthalpy above the lowest of these (eV) |
| --- | --- |
| CC(C)(C)[C@@H]1[C@@H](C(C)(C)C)CC[C@@]2(CO)c3snnc3CC[C@@H]12 | 0.000 |
| CC(C)(C)[C@@H]1[C@H](C(C)(C)C)CC[C@@]2(CO)c3snnc3CC[C@@H]12 | 0.153 |
| CC(C)(C)[C@@H]1[C@@H](C(C)(C)C)CC[C@]2(CO)c3snnc3CC[C@@H]12 | 0.159 |
| CC(C)(C)[C@@H]1[C@H](C(C)(C)C)CC[C@@]2(CO)c3snnc3CC[C@H]12 | 0.419 |

### C10H19F3N2OS2 (±0.012 eV)

| isomer | enthalpy above the lowest of these (eV) |
| --- | --- |
| C[C@@]1(NCS)CSCCC[C@@](NO)(C(F)(F)F)C1 | 0.000 |
| C[C@@]1(NCS)CSCCC[C@](NO)(C(F)(F)F)C1 | 0.155 |

### C7H15BO3 (±0.009 eV)

| isomer | enthalpy above the lowest of these (eV) |
| --- | --- |
| C[C@@H](CB(O)O)[C@H]1CCCO1 | 0.000 |
| C[C@@H](CB(O)O)[C@@H]1CCCO1 | 0.107 |

### C5H8F3NO4 (±0.01 eV)

| isomer | enthalpy above the lowest of these (eV) |
| --- | --- |
| NC(=O)[C@@H](O)[C@@H](O)COC(F)(F)F | 0.000 |
| NC(=O)[C@@H](O)[C@H](O)COC(F)(F)F | 0.052 |

### C8H17NO2S (±0.01 eV)

| isomer | enthalpy above the lowest of these (eV) |
| --- | --- |
| CO/C(CC(C)C)=N/C[S@@](C)=O | 0.000 |
| CO/C(CC(C)C)=N\C[S@@](C)=O | 0.166 |

### C15H23N3S (±0.013 eV)

| isomer | enthalpy above the lowest of these (eV) |
| --- | --- |
| c1nc2c(s1)C[C@@H](CN[C@@H]1C[C@@H]3CCCC[C@@H]31)NC2 | 0.000 |
| c1nc2c(s1)C[C@@H](CN[C@@H]1C[C@H]3CCCC[C@H]31)NC2 | 0.069 |
| c1nc2c(s1)C[C@@H](CN[C@@H]1C[C@@H]3CCCC[C@H]31)NC2 | 0.222 |
| c1nc2c(s1)C[C@@H](CN[C@@H]1C[C@H]3CCCC[C@@H]31)NC2 | 0.333 |

### C15H17Cl2N5O (±0.014 eV)

| isomer | enthalpy above the lowest of these (eV) |
| --- | --- |
| C[C@@H]([C@@H](Cl)C#N)n1ccnc1[C@H](O)c1ccc(Cl)nc1N(C)C | 0.000 |
| C[C@@H]([C@H](Cl)C#N)n1ccnc1[C@H](O)c1ccc(Cl)nc1N(C)C | 0.014 |
| C[C@@H]([C@H](Cl)C#N)n1ccnc1[C@@H](O)c1ccc(Cl)nc1N(C)C | 0.064 |
| C[C@@H]([C@@H](Cl)C#N)n1ccnc1[C@@H](O)c1ccc(Cl)nc1N(C)C | 0.075 |

### C13H16O2 (±0.03 eV)

| isomer | enthalpy above the lowest of these (eV) |
| --- | --- |
| CCCC(=O)C(=O)Cc1ccc(C)cc1 | 0.000 |
| CC(C)CC(=O)C(=O)Cc1ccccc1 | 0.028 |
| O=C(/C=C/CCO)CCc1ccccc1 | 0.637 |
| COC/C=C/C(=O)CCc1ccccc1 | 1.109 |
| COCC(=O)/C=C/CCc1ccccc1 | 1.178 |
| C=C[C@@H](O/C=C/CO)c1ccc(C)cc1 | 1.636 |
| C=C[C@@H](Cc1ccccc1)O/C=C\CO | 1.676 |
| C=C[C@@H](O/C=C\CC)Oc1ccccc1 | 1.760 |